Computed bond lengths and angles of CC[C@@]1(/C=N\O)C[C@@H](NN)C1 (isolated molecules, atoms numbered as in the SMILES, hydrogens last):

| bond | length (Å) |
| --- | --- |
| C1-C2 | 1.523 |
| C2-C3 | 1.526 |
| C3-C4 | 1.504 |
| C4=N5 | 1.277 |
| N5-O6 | 1.405 |
| C3-C7 | 1.556 |
| C7-C8 | 1.535 |
| C8-N9 | 1.441 |
| N9-N10 | 1.427 |
| C8-C11 | 1.554 |
| C11-C3 | 1.553 |

| angle | value (degrees) |
| --- | --- |
| C1-C2-C3 | 112.8 |
| C2-C3-C4 | 112.0 |
| C2-C3-C7 | 116.9 |
| C2-C3-C11 | 115.7 |
| C4-C3-C7 | 111.6 |
| C4-C3-C11 | 110.5 |
| C7-C3-C11 | 88.1 |
| C3-C4-N5 | 128.1 |
| C4-N5-O6 | 111.7 |
| C3-C7-C8 | 88.9 |
| C7-C8-N9 | 116.0 |
| C7-C8-C11 | 88.8 |
| N9-C8-C11 | 120.9 |
| C8-N9-N10 | 113.7 |